## Geometry and vibrations (calculated, isolated molecules, Å, at the energy minimum)

### C=CC[N@@]1C[C@@H]1c1ccc([N+](=O)[O-])cc1, C11H12N2O2

Vibrational wavenumbers, cm⁻¹: 28, 40, 57, 70, 96, 130, 136, 232, 250, 295, 356, 382, 418, 426, 448, 465, 529, 533, 632, 640, 664, 705, 764, 782, 838, 854, 868, 885, 919, 937, 947, 968, 986, 998, 1002, 1022, 1034, 1060, 1102, 1115, 1121, 1134, 1146, 1192, 1205, 1238, 1255, 1298, 1314, 1325, 1345, 1367, 1386, 1415, 1459, 1463, 1497, 1511, 1538, 1583, 1652, 1654, 1697, 2969, 3064, 3109, 3128, 3143, 3169, 3185, 3204, 3208, 3234, 3235, 3238
Zero-point energy: 5.845 eV
Entropy at 298.15 K (vibrations below 60 cm^-1 counted as 60): 490.4 J/(mol K)
Rotational constants (GHz): 1.492, 0.252, 0.245

27
C=CC[N@@]1C[C@@H]1c1ccc([N+](=O)[O-])cc1
C 3.89 -1.00 0.30
C 3.04 -0.62 1.24
C 2.61 0.80 1.44
N 1.15 0.90 1.35
C 0.66 2.20 0.91
C 0.65 1.03 -0.01
C -0.61 0.32 -0.36
C -0.95 0.12 -1.69
C -2.13 -0.52 -2.04
C -2.97 -0.96 -1.02
N -4.22 -1.63 -1.37
O -4.47 -1.78 -2.56
O -4.94 -2.00 -0.46
C -2.65 -0.78 0.32
C -1.47 -0.14 0.65
H 4.34 -0.29 -0.38
H 4.18 -2.04 0.18
H 2.59 -1.35 1.90
H 3.11 1.44 0.70
H 2.89 1.15 2.43
H -0.28 2.51 1.36
H 1.38 2.98 0.72
H 1.39 1.04 -0.80
H -0.28 0.46 -2.47
H -2.41 -0.68 -3.07
H -3.33 -1.15 1.08
H -1.18 -0.01 1.68

### C=CC[N@@]1C[C@H]1c1ccc([N+](=O)[O-])cc1, C11H12N2O2

Vibrational wavenumbers, cm⁻¹: 28, 40, 58, 84, 86, 149, 170, 217, 280, 304, 330, 400, 419, 426, 442, 486, 530, 542, 625, 634, 646, 708, 756, 774, 806, 850, 867, 882, 899, 940, 946, 974, 985, 996, 1009, 1023, 1035, 1046, 1101, 1120, 1133, 1136, 1158, 1192, 1203, 1225, 1278, 1308, 1313, 1335, 1348, 1367, 1386, 1403, 1452, 1462, 1497, 1513, 1540, 1584, 1650, 1653, 1696, 2999, 3061, 3116, 3138, 3149, 3167, 3190, 3204, 3211, 3234, 3234, 3235
Zero-point energy: 5.851 eV
Entropy at 298.15 K (vibrations below 60 cm^-1 counted as 60): 485.0 J/(mol K)
Rotational constants (GHz): 1.225, 0.346, 0.317

27
C=CC[N@@]1C[C@H]1c1ccc([N+](=O)[O-])cc1
C 2.09 1.65 -0.37
C 1.41 1.74 -1.52
C 0.83 0.57 -2.23
N -0.61 0.77 -2.44
C -1.39 -0.45 -2.63
C -1.52 0.31 -1.36
C -1.02 -0.17 -0.05
C -0.48 -1.44 0.15
C 0.00 -1.83 1.39
C -0.07 -0.92 2.44
N 0.44 -1.32 3.76
O 0.36 -0.51 4.67
O 0.91 -2.45 3.87
C -0.61 0.34 2.28
C -1.08 0.71 1.03
H 2.24 0.70 0.11
H 2.51 2.53 0.11
H 1.25 2.71 -1.98
H 1.27 0.47 -3.22
H 1.06 -0.35 -1.68
H -2.17 -0.40 -3.37
H -0.85 -1.39 -2.60
H -2.38 0.97 -1.27
H -0.44 -2.15 -0.66
H 0.42 -2.81 1.56
H -0.66 1.02 3.13
H -1.50 1.70 0.89

### C=CC[N@@]1C[C@H]1c1ccco1, C9H11NO

Vibrational wavenumbers, cm⁻¹: 38, 60, 86, 144, 171, 239, 297, 387, 429, 464, 478, 608, 630, 649, 718, 744, 795, 825, 878, 882, 899, 936, 944, 949, 970, 1000, 1021, 1033, 1051, 1100, 1107, 1125, 1155, 1185, 1193, 1236, 1278, 1283, 1315, 1321, 1370, 1386, 1425, 1462, 1505, 1510, 1551, 1641, 1696, 3022, 3068, 3116, 3136, 3164, 3169, 3212, 3231, 3259, 3269, 3292
Zero-point energy: 4.966 eV
Entropy at 298.15 K (vibrations below 60 cm^-1 counted as 60): 415.3 J/(mol K)
Rotational constants (GHz): 1.608, 1.028, 0.774

22
C=CC[N@@]1C[C@H]1c1ccco1
C 0.90 -0.48 -2.31
C -0.15 -1.21 -1.92
C -0.32 -1.76 -0.54
N -1.55 -1.24 0.06
C -1.57 -1.20 1.51
C -1.47 0.06 0.74
C -0.25 0.89 0.76
C -0.00 2.13 0.27
C 1.37 2.42 0.57
C 1.84 1.33 1.23
O 0.87 0.39 1.36
H 0.98 -0.10 -3.31
H 1.70 -0.25 -1.61
H -0.96 -1.41 -2.62
H -0.43 -2.84 -0.59
H 0.57 -1.54 0.05
H -0.67 -1.51 2.03
H -2.50 -1.47 1.98
H -2.37 0.65 0.60
H -0.70 2.75 -0.26
H 1.92 3.31 0.34
H 2.79 1.09 1.66

### C=CC[N@@]1C[C@@H]1c1ccncc1, C10H12N2

Vibrational wavenumbers, cm⁻¹: 36, 65, 91, 138, 176, 205, 288, 324, 386, 388, 423, 548, 566, 574, 616, 676, 754, 784, 813, 860, 890, 919, 936, 948, 970, 983, 1005, 1008, 1016, 1036, 1055, 1076, 1088, 1101, 1115, 1125, 1186, 1234, 1244, 1258, 1277, 1296, 1323, 1357, 1397, 1427, 1451, 1454, 1489, 1510, 1534, 1610, 1651, 1695, 2939, 3052, 3109, 3128, 3151, 3162, 3169, 3174, 3189, 3203, 3209, 3248
Zero-point energy: 5.462 eV
Entropy at 298.15 K (vibrations below 60 cm^-1 counted as 60): 427.8 J/(mol K)
Rotational constants (GHz): 1.899, 0.563, 0.519

24
C=CC[N@@]1C[C@@H]1c1ccncc1
C 0.66 0.99 -2.48
C 1.22 2.01 -1.84
C 1.61 2.00 -0.39
N 1.31 0.74 0.26
C 1.08 0.83 1.69
C -0.06 0.63 0.75
C -0.73 -0.69 0.62
C -2.11 -0.80 0.73
C -2.70 -2.05 0.62
N -2.01 -3.18 0.41
C -0.69 -3.06 0.30
C -0.00 -1.86 0.39
H 0.40 1.07 -3.53
H 0.46 0.05 -1.98
H 1.42 2.93 -2.37
H 2.69 2.18 -0.30
H 1.11 2.84 0.12
H 1.18 1.80 2.16
H 1.43 -0.02 2.27
H -0.70 1.49 0.59
H -2.72 0.08 0.89
H -3.77 -2.16 0.70
H -0.14 -3.98 0.12
H 1.07 -1.82 0.28

### C=CC[N@@]1C[C@H]1c1ccncc1, C10H12N2

Vibrational wavenumbers, cm⁻¹: 38, 54, 89, 118, 178, 244, 270, 368, 387, 425, 427, 444, 528, 614, 630, 677, 749, 771, 790, 855, 884, 901, 942, 949, 974, 980, 1003, 1007, 1013, 1023, 1044, 1092, 1103, 1112, 1130, 1158, 1193, 1221, 1245, 1270, 1279, 1314, 1321, 1357, 1368, 1414, 1449, 1462, 1498, 1512, 1536, 1605, 1648, 1696, 3004, 3061, 3115, 3138, 3151, 3165, 3172, 3174, 3193, 3203, 3210, 3233
Zero-point energy: 5.467 eV
Entropy at 298.15 K (vibrations below 60 cm^-1 counted as 60): 427.5 J/(mol K)
Rotational constants (GHz): 1.434, 0.784, 0.632

24
C=CC[N@@]1C[C@H]1c1ccncc1
C 0.55 2.56 0.02
C 1.59 1.78 -0.26
C 1.87 0.48 0.44
N 1.93 -0.61 -0.53
C 1.69 -1.94 0.01
C 0.66 -1.30 -0.85
C -0.65 -0.83 -0.33
C -1.51 -0.16 -1.20
C -2.72 0.32 -0.73
N -3.14 0.17 0.53
C -2.32 -0.49 1.35
C -1.09 -1.01 0.97
H -0.17 2.28 0.78
H 0.39 3.49 -0.50
H 2.29 2.06 -1.04
H 2.85 0.52 0.91
H 1.13 0.32 1.22
H 2.31 -2.73 -0.40
H 1.49 -2.01 1.07
H 0.63 -1.60 -1.89
H -1.22 0.01 -2.23
H -3.39 0.85 -1.40
H -2.67 -0.62 2.37
H -0.50 -1.54 1.70

### C=CN1C[C@@H]1B(O)O, C4H8BNO2

Vibrational wavenumbers, cm⁻¹: 75, 102, 156, 172, 264, 341, 382, 498, 546, 565, 671, 705, 724, 767, 785, 884, 909, 973, 994, 1024, 1031, 1066, 1089, 1128, 1144, 1184, 1264, 1317, 1344, 1422, 1448, 1483, 1516, 1681, 3118, 3147, 3162, 3177, 3215, 3260, 3765, 3858
Zero-point energy: 3.493 eV
Entropy at 298.15 K (vibrations below 60 cm^-1 counted as 60): 372.7 J/(mol K)
Rotational constants (GHz): 3.966, 1.202, 1.157

16
C=CN1C[C@@H]1B(O)O
C -0.05 2.21 1.23
C 0.44 1.01 1.55
N 0.56 -0.08 0.67
C -0.33 -1.20 0.88
C -0.51 -0.31 -0.32
B 0.01 -0.80 -1.71
O -0.86 -0.97 -2.74
O 1.33 -1.07 -1.87
H -0.45 2.42 0.25
H -0.04 3.01 1.95
H 0.86 0.82 2.53
H -1.07 -1.11 1.67
H 0.11 -2.18 0.76
H -1.37 0.35 -0.24
H -0.42 -1.27 -3.53
H 1.80 -0.83 -1.06